Length of the C-C bond by substituent, computed (isolated molecules)

{"substituent": "cyano", "molecule": "N#CCOC(=O)C(O)O", "length_of_the_c_c_bond_angstrom": 1.524}
{"substituent": "fluoro", "molecule": "O=C(OCF)C(O)O", "length_of_the_c_c_bond_angstrom": 1.524}
{"substituent": "hydroxymethyl", "molecule": "O=C(OCCO)C(O)O", "length_of_the_c_c_bond_angstrom": 1.525}
{"substituent": "ethyl", "molecule": "CCCOC(=O)C(O)O", "length_of_the_c_c_bond_angstrom": 1.528}
{"substituent": "methoxy", "molecule": "COCOC(=O)C(O)O", "length_of_the_c_c_bond_angstrom": 1.528}